# Computed bonds broken and formed (isolated molecules, 298.15 K, bond dissociation enthalpies in kJ/mol, ±2 kJ/mol)

O=Cc1ccc(O)cn1 + chloromethane, CCl -> acetaldehyde, CC=O + Oc1ccc(Cl)nc1
Broken: C-C in O=Cc1ccc(O)cn1 401, C-Cl in chloromethane, CCl 350
Formed: C-C in acetaldehyde, CC=O 353, C-Cl in Oc1ccc(Cl)nc1 391
ΔH = 751 - 744 = 7 kJ/mol

FC(F)N1CCCC1 + hydrogen fluoride, F -> fluorine, FF + FCN1CCCC1
Broken: F-C in FC(F)N1CCCC1 503, F-H in hydrogen fluoride, F 570
Formed: F-F in fluorine, FF 160, C-H in FCN1CCCC1 411
ΔH = 1073 - 571 = 502 kJ/mol